Conformers, computed (gas phase, atoms numbered as in the SMILES, hydrogens last, from a machine-learned potential, ±0.4 kJ/mol):

C=CC[C@@H]1O[C@@H]1c1ccc(N)cc1

conformer: shape | energy above the lowest (kJ/mol)
1: C1-C2-C3-C4 113°; C2-C3-C4-O5 155°; O5-C6-C7-C8 2°; C9-C10-N11-H23 26° | 0.0
2: C1-C2-C3-C4 115°; C2-C3-C4-O5 157°; O5-C6-C7-C8 1°; C9-C10-N11-H23 -156° | 0.1
3: C1-C2-C3-C4 -110°; C2-C3-C4-O5 164°; O5-C6-C7-C8 0°; C9-C10-N11-H23 26° | 0.5
4: C1-C2-C3-C4 -118°; C2-C3-C4-O5 -69°; O5-C6-C7-C8 -180°; C9-C10-N11-H23 156° | 1.4
5: C1-C2-C3-C4 -11°; C2-C3-C4-O5 163°; O5-C6-C7-C8 1°; C9-C10-N11-H23 -27° | 2.1

C=CC[C@@H]1O[C@H]1c1ccc(N)cc1

1: C1-C2-C3-C4 -120°; C2-C3-C4-O5 -74°; O5-C6-C7-C8 -158°; C9-C10-N11-H23 156° | 0.0
2: C1-C2-C3-C4 -9°; C2-C3-C4-O5 158°; O5-C6-C7-C8 -161°; C9-C10-N11-H23 -27° | 0.4
3: C1-C2-C3-C4 115°; C2-C3-C4-O5 161°; O5-C6-C7-C8 23°; C9-C10-N11-H23 -156° | 0.7
4: C1-C2-C3-C4 122°; C2-C3-C4-O5 43°; O5-C6-C7-C8 -159°; C9-C10-N11-H23 -28° | 0.8
5: C1-C2-C3-C4 -121°; C2-C3-C4-O5 164°; O5-C6-C7-C8 -162°; C9-C10-N11-H23 -156° | 2.1

C=CC[C@@H]1O[C@@H]1c1ccc([N+](=O)[O-])cc1

1: C1-C2-C3-C4 -112°; C2-C3-C4-O5 163°; O5-C6-C7-C8 3°; C9-C10-N11-O12 0° | 0.0
2: C1-C2-C3-C4 114°; C2-C3-C4-O5 157°; O5-C6-C7-C8 2°; C9-C10-N11-O12 -179° | 0.1
3: C1-C2-C3-C4 -10°; C2-C3-C4-O5 160°; O5-C6-C7-C8 3°; C9-C10-N11-O12 -179° | 1.1
4: C1-C2-C3-C4 -120°; C2-C3-C4-O5 -71°; O5-C6-C7-C8 1°; C9-C10-N11-O12 -179° | 1.2

C=CC[C@@H]1O[C@H]1c1ccc([N+](=O)[O-])cc1

1: C1-C2-C3-C4 120°; C2-C3-C4-O5 43°; O5-C6-C7-C8 17°; C9-C10-N11-O12 -179° | 0.0
2: C1-C2-C3-C4 -119°; C2-C3-C4-O5 -75°; O5-C6-C7-C8 18°; C9-C10-N11-O12 0° | 0.2
3: C1-C2-C3-C4 -9°; C2-C3-C4-O5 158°; O5-C6-C7-C8 -166°; C9-C10-N11-O12 179° | 0.3
4: C1-C2-C3-C4 115°; C2-C3-C4-O5 159°; O5-C6-C7-C8 -166°; C9-C10-N11-O12 0° | 0.7
5: C1-C2-C3-C4 -119°; C2-C3-C4-O5 162°; O5-C6-C7-C8 15°; C9-C10-N11-O12 180° | 1.3

C=CC[C@@H]1O[C@@H]1c1ccncc1

1: C1-C2-C3-C4 114°; C2-C3-C4-O5 157°; O5-C6-C7-C8 1° | 0.0
2: C1-C2-C3-C4 -112°; C2-C3-C4-O5 164°; O5-C6-C7-C8 2° | 0.2
3: C1-C2-C3-C4 -121°; C2-C3-C4-O5 -73°; O5-C6-C7-C8 -180° | 1.0
4: C1-C2-C3-C4 -10°; C2-C3-C4-O5 163°; O5-C6-C7-C8 2° | 1.5

CC#C[C@@H]1O[C@@H]1C(=O)O

1: O5-C6-C7-O8 176°; C6-C7-O9-H15 0°; hydrogen bond O9-H···O5 2.06 Å | 0.0
2: O5-C6-C7-O8 176°; C6-C7-O9-H15 0°; hydrogen bond O9-H···O5 2.06 Å | 0.1
3: O5-C6-C7-O8 173°; C6-C7-O9-H15 -178° | 6.8
4: O5-C6-C7-O8 -11°; C6-C7-O9-H15 178° | 6.9